## Heats of reaction, calculated (gas phase, 298.15 K, from a machine-learned potential, ±0.7 kcal/mol)

reaction: type | ΔH (kcal/mol) | ΔG (kcal/mol) | log10 K
CS(=O)COC(=S)Cc1ccc(F)cc1 + water, O -> CSCOC(=S)Cc1ccc(F)cc1 + hydrogen peroxide, OO: reverse of the oxidation of the sulfur atom with hydrogen peroxide | 48.1 | 46.6 | -34.1
CC(=S)OCS(C)=O + water, O -> CSCOC(C)=S + hydrogen peroxide, OO: reverse of the oxidation of the sulfur atom with hydrogen peroxide | 48.8 | 47.1 | -34.5
CC[Si](C)(C)C + OB(O)COC=S -> C[Si](C)(C)CC(=S)OCB(O)O + methane, C: reverse of the exchange of groups with methane | -13.6 | -10.2 | 7.5